Calculated conformers (isolated molecules, atoms numbered as in the SMILES, hydrogens last, machine-learned potential, ±0.1 kcal/mol)

NC[C@H]1CN[C@H]2CO[C@@H](S[C@]3(/C=N/O)CCNC3)C[C@@H]2C1:

conformer,shape,ΔE (kcal/mol)
1,H22-N1-C2-C3 -77°; N1-C2-C3-C4 -66°; O8-C9-S10-C11 -71°; C9-S10-C11-C12 64°; S10-C11-C12-N13 -139°; C2 on C3 axial; C7 on C6 equatorial; C19 on C20 equatorial; N5 on C6 equatorial; S10 on C9 axial; C21 on C20 equatorial,0.00
2,H22-N1-C2-C3 74°; N1-C2-C3-C4 68°; O8-C9-S10-C11 -81°; C9-S10-C11-C12 52°; S10-C11-C12-N13 -119°; C2 on C3 axial; C7 on C6 equatorial; C19 on C20 equatorial; N5 on C6 equatorial; S10 on C9 axial; C21 on C20 equatorial,0.27
3,H22-N1-C2-C3 164°; N1-C2-C3-C4 56°; O8-C9-S10-C11 -58°; C9-S10-C11-C12 -39°; S10-C11-C12-N13 -105°; C2 on C3 axial; C7 on C6 equatorial; C19 on C20 equatorial; N5 on C6 equatorial; S10 on C9 axial; C21 on C20 equatorial,1.16
4,H22-N1-C2-C3 -70°; N1-C2-C3-C4 62°; O8-C9-S10-C11 180°; C9-S10-C11-C12 45°; S10-C11-C12-N13 -118°; C2 on C3 axial; C7 on C6 equatorial; C19 on C20 equatorial; N5 on C6 equatorial; S10 on C9 axial; C21 on C20 equatorial,3.52
5,H22-N1-C2-C3 163°; N1-C2-C3-C4 57°; O8-C9-S10-C11 -179°; C9-S10-C11-C12 47°; S10-C11-C12-N13 116°; C2 on C3 axial; C7 on C6 equatorial; C19 on C20 equatorial; N5 on C6 equatorial; S10 on C9 axial; C21 on C20 equatorial,3.66

NC[C@H]1CN[C@H]2CO[C@@H](S[C@]3(/C=N\O)CCNC3)C[C@H]2C1:

conformer,shape,ΔE (kcal/mol)
1,H22-N1-C2-C3 -165°; N1-C2-C3-C4 -175°; O8-C9-S10-C11 -60°; C9-S10-C11-C12 74°; S10-C11-C12-N13 -159°,0.00
2,H22-N1-C2-C3 70°; N1-C2-C3-C4 64°; O8-C9-S10-C11 -57°; C9-S10-C11-C12 -34°; S10-C11-C12-N13 -64°,0.50
3,H22-N1-C2-C3 -59°; N1-C2-C3-C4 171°; O8-C9-S10-C11 -53°; C9-S10-C11-C12 73°; S10-C11-C12-N13 69°,1.02
4,H22-N1-C2-C3 167°; N1-C2-C3-C4 -66°; O8-C9-S10-C11 -63°; C9-S10-C11-C12 71°; S10-C11-C12-N13 -178°,1.28
5,H22-N1-C2-C3 168°; N1-C2-C3-C4 -65°; O8-C9-S10-C11 -52°; C9-S10-C11-C12 -40°; S10-C11-C12-N13 -63°,2.06

NC[C@H]1CN[C@H]2CO[C@@H](S[C@@]3(/C=N\O)CCNC3)C[C@H]2C1:

conformer,shape,ΔE (kcal/mol)
1,H22-N1-C2-C3 -175°; N1-C2-C3-C4 68°; O8-C9-S10-C11 -57°; C9-S10-C11-C12 -39°; S10-C11-C12-N13 -76°,0.00
2,H22-N1-C2-C3 -172°; N1-C2-C3-C4 170°; O8-C9-S10-C11 -78°; C9-S10-C11-C12 61°; S10-C11-C12-N13 -98°,0.80
3,H22-N1-C2-C3 173°; N1-C2-C3-C4 172°; O8-C9-S10-C11 -51°; C9-S10-C11-C12 74°; S10-C11-C12-N13 66°,1.07
4,H22-N1-C2-C3 -67°; N1-C2-C3-C4 62°; O8-C9-S10-C11 -55°; C9-S10-C11-C12 -47°; S10-C11-C12-N13 -71°,1.60
5,H22-N1-C2-C3 64°; N1-C2-C3-C4 -171°; O8-C9-S10-C11 31°; C9-S10-C11-C12 58°; S10-C11-C12-N13 -129°; C2 on C3 axial; C7 on C6 equatorial; C19 on C20 axial; N5 on C6 axial; S10 on C9 equatorial; C21 on C20 equatorial,3.07